# Conformers (computed, gas phase, atoms numbered as in the SMILES, hydrogens last, from a machine-learned potential, ±0.1 kcal/mol)

## CC(=O)C/C=C/C=C/c1ccc(F)cc1

{"conformer": "1", "shape": "C1-C2-C4-C5 85°; C2-C4-C5-C6 -114°; C5-C6-C7-C8 180°; C7-C8-C9-C10 0°", "delta_e_kcal_per_mol": 0.00}
{"conformer": "2", "shape": "C1-C2-C4-C5 -174°; C2-C4-C5-C6 129°; C5-C6-C7-C8 -180°; C7-C8-C9-C10 -6°", "delta_e_kcal_per_mol": 0.16}
{"conformer": "3", "shape": "C1-C2-C4-C5 -166°; C2-C4-C5-C6 135°; C5-C6-C7-C8 -178°; C7-C8-C9-C10 -168°", "delta_e_kcal_per_mol": 0.17}
{"conformer": "4", "shape": "C1-C2-C4-C5 -51°; C2-C4-C5-C6 -110°; C5-C6-C7-C8 180°; C7-C8-C9-C10 -5°", "delta_e_kcal_per_mol": 0.56}

## CC(=O)C/C=C/C=C\c1ccc(F)cc1

{"conformer": "1", "shape": "C1-C2-C4-C5 -85°; C2-C4-C5-C6 112°; C5-C6-C7-C8 -176°; C7-C8-C9-C10 -140°", "delta_e_kcal_per_mol": 0.00}
{"conformer": "2", "shape": "C1-C2-C4-C5 -81°; C2-C4-C5-C6 115°; C5-C6-C7-C8 176°; C7-C8-C9-C10 139°", "delta_e_kcal_per_mol": 0.11}
{"conformer": "3", "shape": "C1-C2-C4-C5 -167°; C2-C4-C5-C6 128°; C5-C6-C7-C8 -176°; C7-C8-C9-C10 42°", "delta_e_kcal_per_mol": 0.13}
{"conformer": "4", "shape": "C1-C2-C4-C5 -169°; C2-C4-C5-C6 131°; C5-C6-C7-C8 177°; C7-C8-C9-C10 140°", "delta_e_kcal_per_mol": 0.13}
{"conformer": "5", "shape": "C1-C2-C4-C5 -84°; C2-C4-C5-C6 -11°; C5-C6-C7-C8 176°; C7-C8-C9-C10 142°", "delta_e_kcal_per_mol": 0.69}

## CC(=O)C/C=C\C=C/c1ccc(N)cc1

{"conformer": "1", "shape": "C1-C2-C4-C5 -162°; C2-C4-C5-C6 121°; C5-C6-C7-C8 -54°; C7-C8-C9-C10 157°; C11-C12-N13-H27 -157°", "delta_e_kcal_per_mol": 0.00}
{"conformer": "2", "shape": "C1-C2-C4-C5 81°; C2-C4-C5-C6 -100°; C5-C6-C7-C8 168°; C7-C8-C9-C10 -36°; C11-C12-N13-H27 157°", "delta_e_kcal_per_mol": 0.05}
{"conformer": "3", "shape": "C1-C2-C4-C5 81°; C2-C4-C5-C6 -108°; C5-C6-C7-C8 -173°; C7-C8-C9-C10 36°; C11-C12-N13-H27 -158°", "delta_e_kcal_per_mol": 0.29}
{"conformer": "4", "shape": "C1-C2-C4-C5 65°; C2-C4-C5-C6 83°; C5-C6-C7-C8 171°; C7-C8-C9-C10 145°; C11-C12-N13-H27 -157°", "delta_e_kcal_per_mol": 0.56}
{"conformer": "5", "shape": "C1-C2-C4-C5 60°; C2-C4-C5-C6 82°; C5-C6-C7-C8 172°; C7-C8-C9-C10 144°; C11-C12-N13-H27 -156°", "delta_e_kcal_per_mol": 0.58}

## CC(=O)C/C=C\C=C/c1ccccc1

{"conformer": "1", "shape": "C1-C2-C4-C5 82°; C2-C4-C5-C6 -100°; C5-C6-C7-C8 169°; C7-C8-C9-C10 145°", "delta_e_kcal_per_mol": 0.00}
{"conformer": "2", "shape": "C1-C2-C4-C5 -162°; C2-C4-C5-C6 122°; C5-C6-C7-C8 -54°; C7-C8-C9-C10 156°", "delta_e_kcal_per_mol": 0.20}
{"conformer": "3", "shape": "C1-C2-C4-C5 80°; C2-C4-C5-C6 -108°; C5-C6-C7-C8 -173°; C7-C8-C9-C10 -143°", "delta_e_kcal_per_mol": 0.22}
{"conformer": "4", "shape": "C1-C2-C4-C5 -66°; C2-C4-C5-C6 -79°; C5-C6-C7-C8 -174°; C7-C8-C9-C10 42°", "delta_e_kcal_per_mol": 0.35}
{"conformer": "5", "shape": "C1-C2-C4-C5 58°; C2-C4-C5-C6 69°; C5-C6-C7-C8 -172°; C7-C8-C9-C10 38°", "delta_e_kcal_per_mol": 0.59}

## CC(=O)C/C=C\C=C\c1ccccc1

{"conformer": "1", "shape": "C1-C2-C4-C5 70°; C2-C4-C5-C6 73°; C5-C6-C7-C8 180°; C7-C8-C9-C10 168°", "delta_e_kcal_per_mol": 0.00}
{"conformer": "2", "shape": "C1-C2-C4-C5 69°; C2-C4-C5-C6 70°; C5-C6-C7-C8 -177°; C7-C8-C9-C10 174°", "delta_e_kcal_per_mol": 0.05}
{"conformer": "3", "shape": "C1-C2-C4-C5 82°; C2-C4-C5-C6 -103°; C5-C6-C7-C8 178°; C7-C8-C9-C10 2°", "delta_e_kcal_per_mol": 0.25}
{"conformer": "4", "shape": "C1-C2-C4-C5 83°; C2-C4-C5-C6 -102°; C5-C6-C7-C8 176°; C7-C8-C9-C10 170°", "delta_e_kcal_per_mol": 0.27}

## CC(=O)C/C=C/C=C\c1cccs1

{"conformer": "1", "shape": "C1-C2-C4-C5 84°; C2-C4-C5-C6 -112°; C5-C6-C7-C8 174°; C7-C8-C9-C10 -35°", "delta_e_kcal_per_mol": 0.00}
{"conformer": "2", "shape": "C1-C2-C4-C5 82°; C2-C4-C5-C6 -111°; C5-C6-C7-C8 176°; C7-C8-C9-C10 -37°", "delta_e_kcal_per_mol": 0.02}
{"conformer": "3", "shape": "C1-C2-C4-C5 81°; C2-C4-C5-C6 -116°; C5-C6-C7-C8 -176°; C7-C8-C9-C10 35°", "delta_e_kcal_per_mol": 0.12}
{"conformer": "4", "shape": "C1-C2-C4-C5 -168°; C2-C4-C5-C6 130°; C5-C6-C7-C8 174°; C7-C8-C9-C10 -37°", "delta_e_kcal_per_mol": 0.20}
{"conformer": "5", "shape": "C1-C2-C4-C5 -169°; C2-C4-C5-C6 134°; C5-C6-C7-C8 177°; C7-C8-C9-C10 -37°", "delta_e_kcal_per_mol": 0.23}